Distorted molecules, computed positions (Å) and forces (kcal/mol/Å, ±0.2). Atoms in the order of the SMILES, hydrogens last

# CC(C)C=C=CC(N)=O

Energy above the relaxed shape: 29.1 kcal/mol

atom  x (Å)   y (Å)   z (Å)   Fx (kcal/mol/Å)  Fy (kcal/mol/Å)  Fz (kcal/mol/Å)
C1    0.438   -1.083  1.555   -0.6             0.1              -0.1
C2    1.329   0.041   1.053   0.7              0.7              -0.2
C3    1.033   1.349   1.785   0.1              0.0              0.1
C4    1.204   0.257   -0.436  -0.1             -0.3             -0.4
C5    0.385   -0.396  -1.219  1.6              -3.3             -1.5
C6    -0.480  -1.024  -1.978  13.6             -18.6            -8.8
C7    -1.872  -0.543  -2.209  65.6             -68.8            -23.6
N8    -2.056  0.511   -1.500  -249.4           62.5             -44.0
O9    -2.637  -1.160  -2.926  -10.7            12.8             3.8
H10   0.574   -1.224  2.627   0.1              0.1              0.3
H11   0.662   -2.023  1.053   0.0              -0.1             -0.1
H12   -0.612  -0.848  1.374   0.3              -0.2             -0.1
H13   2.374   -0.222  1.247   -0.2             -0.3             0.1
H14   1.659   2.162   1.417   0.0              -0.2             0.1
H15   1.212   1.239   2.854   -0.1             0.0              0.1
H16   -0.011  1.633   1.644   -0.1             0.0              0.0
H17   1.839   1.019   -0.878  0.1              0.1              0.2
H18   -0.229  -1.943  -2.490  3.0              -0.9             0.3
H19   -3.108  1.010   -1.804  89.4             -44.8            31.3
H20   -1.529  1.164   -1.118  86.5             61.1             42.6

# C=CCCCS(C)(=O)=O

Energy above the relaxed shape: 83.8 kcal/mol

atom  x (Å)   y (Å)   z (Å)   Fx (kcal/mol/Å)  Fy (kcal/mol/Å)  Fz (kcal/mol/Å)
C1    -1.746  -0.834  -1.912  -225.4           -60.6            49.9
C2    -2.026  0.220   -1.247  -25.2            117.4            74.1
C3    -1.025  1.337   -0.913  29.5             -87.9            -170.5
C4    -0.598  1.359   0.412   63.1             100.9            145.2
C5    0.049   0.148   1.109   19.5             2.8              -40.5
S6    1.673   -0.190  0.423   47.0             150.7            -20.6
C7    2.212   -1.455  1.353   59.5             -70.2            -23.1
O8    1.472   -0.713  -0.871  -1.6             -11.7            -53.2
O9    2.623   1.104   0.579   -85.6            -121.2           -1.4
H10   -0.959  -1.148  -2.307  159.8            -48.5            -71.5
H11   -2.670  -1.603  -1.926  50.8             35.7             -10.6
H12   -3.011  0.594   -0.791  20.4             -39.6            -20.6
H13   -0.175  0.987   -1.675  -22.8            27.2             40.8
H14   -1.411  2.201   -1.416  -2.5             24.5             15.7
H15   0.190   2.325   0.596   -46.5            -57.5            -11.1
H16   -1.456  1.624   1.070   8.4              -1.6             -4.5
H17   -0.532  -0.692  0.760   -1.4             -17.9            11.8
H18   0.310   0.143   2.161   -23.7            14.1             7.1
H19   1.693   -2.407  1.325   -17.6            9.2              -5.3
H20   2.278   -1.070  2.276   9.1              20.0             86.0
H21   3.243   -1.730  1.024   -15.0            14.1             2.3